## Conformers of CC(=O)O[C@@H]1CC[C@@H](CO)[C@H](C(C)=O)C1 (calculated, gas phase, atoms numbered as in the SMILES, hydrogens last, ±0.4 kJ/mol)

conformer: shape | ΔE (kJ/mol)
1: C1-C2-O4-C5 -179°; C2-O4-C5-C6 -159°; C7-C8-C9-O10 173°; C8-C9-O10-H27 55°; C8-C11-C12-C13 138°; O4 on C5 equatorial; C9 on C8 equatorial; C12 on C11 equatorial | 0.0
2: C1-C2-O4-C5 -179°; C2-O4-C5-C6 -82°; C7-C8-C9-O10 69°; C8-C9-O10-H27 -176°; C8-C11-C12-C13 145°; O4 on C5 equatorial; C9 on C8 equatorial; C12 on C11 equatorial | 5.8
3: C1-C2-O4-C5 180°; C2-O4-C5-C6 -159°; C7-C8-C9-O10 -62°; C8-C9-O10-H27 -72°; C8-C11-C12-C13 150°; O4 on C5 equatorial; C9 on C8 equatorial; C12 on C11 equatorial | 6.8
4: C1-C2-O4-C5 179°; C2-O4-C5-C6 -82°; C7-C8-C9-O10 179°; C8-C9-O10-H27 176°; C8-C11-C12-C13 126°; O4 on C5 equatorial; C9 on C8 equatorial; C12 on C11 equatorial | 10.8
5: C1-C2-O4-C5 -180°; C2-O4-C5-C6 -159°; C7-C8-C9-O10 -60°; C8-C9-O10-H27 71°; C8-C11-C12-C13 147°; O4 on C5 equatorial; C9 on C8 equatorial; C12 on C11 equatorial | 11.0